## Geometry, computed (isolated molecules, Å, at the energy minimum)

### N#C[C@](O)(C[C@H]1CO1)C1CCC1, C9H13NO2

25
N#C[C@](O)(C[C@H]1CO1)C1CCC1 C9H13NO2
N 1.0600 2.7058 0.8180
C 0.9658 1.7560 0.1645
C 0.8317 0.5239 -0.6562
O 1.9835 0.3798 -1.4714
C -0.3260 0.6998 -1.6383
C -1.6669 0.8964 -0.9976
C -2.8866 0.5382 -1.7169
O -2.3925 -0.2919 -0.6623
C 0.6795 -0.6828 0.2619
C 1.8521 -1.0005 1.2201
C 0.8069 -1.4622 2.2594
C -0.2582 -0.6498 1.4915
H 2.7294 0.1716 -0.9011
H -0.3533 -0.1904 -2.2671
H -0.0931 1.5564 -2.2730
H -1.7361 1.6757 -0.2455
H -2.8039 0.1108 -2.7086
H -3.8099 1.0557 -1.4949
H 0.4547 -1.5428 -0.3701
H 2.6004 -1.7177 0.8893
H 2.3451 -0.0842 1.5523
H 0.6210 -2.5318 2.1846
H 0.9880 -1.2019 3.2987
H -1.2490 -1.0741 1.3688
H -0.3424 0.3599 1.8940

Rotational constants (GHz): 1.220, 0.769, 0.628

### N#C[C@](O)(C[C@@H]1CO1)C1CCC1, C9H13NO2

25
N#C[C@](O)(C[C@@H]1CO1)C1CCC1 C9H13NO2
N 1.9766 2.3015 -1.0699
C 1.3416 1.4185 -0.6756
C 0.4851 0.3023 -0.1917
O 1.2840 -0.8198 0.1090
C -0.5495 -0.0360 -1.2734
C 0.0871 -0.3505 -2.5968
C -0.2728 -1.5438 -3.3569
O 0.9437 -1.5113 -2.6011
C -0.2025 0.7559 1.0883
C 0.6485 0.9387 2.3620
C -0.5333 0.3526 3.1665
C -1.0626 -0.2716 1.8559
H 1.4400 -1.3040 -0.7116
H -1.2338 0.8053 -1.3945
H -1.1163 -0.8948 -0.9118
H 0.5147 0.4887 -3.1332
H -0.1295 -1.5579 -4.4284
H -1.0327 -2.2071 -2.9642
H -0.7734 1.6611 0.8740
H 0.9879 1.9437 2.5981
H 1.4959 0.2567 2.3503
H -0.3008 -0.3225 3.9858
H -1.1956 1.1381 3.5265
H -2.1361 -0.2689 1.6801
H -0.6660 -1.2750 1.7123

Rotational constants (GHz): 1.645, 0.622, 0.522

### N#C[C@](O)(C[C@@H]1CO1)c1ccc(N)cc1, C11H12N2O2

27
N#C[C@](O)(C[C@@H]1CO1)c1ccc(N)cc1 C11H12N2O2
N 2.6981 -1.9419 0.7334
C 1.6354 -1.4864 0.6952
C 0.2539 -0.9433 0.5786
O -0.4676 -1.2216 1.7548
C -0.4195 -1.6101 -0.6372
C -0.3879 -3.1097 -0.5609
C -1.5876 -3.9114 -0.7836
O -1.1130 -3.6822 0.5482
C 0.3188 0.5604 0.3851
C -0.5987 1.3924 1.0168
C -0.5772 2.7630 0.7938
C 0.3630 3.3310 -0.0662
N 0.3498 4.6999 -0.3332
C 1.2841 2.4928 -0.6992
C 1.2613 1.1260 -0.4712
H -0.8076 -2.1232 1.6863
H -1.4472 -1.2457 -0.6591
H 0.0815 -1.2812 -1.5483
H 0.5771 -3.5778 -0.7172
H -1.4904 -4.9346 -1.1191
H -2.5160 -3.4111 -1.0270
H -1.3213 0.9655 1.6953
H -1.2951 3.3997 1.2945
H 1.2332 5.0724 -0.6386
H -0.0522 5.2618 0.3982
H 2.0245 2.9162 -1.3651
H 2.0005 0.4991 -0.9544

Rotational constants (GHz): 1.373, 0.318, 0.297

### N#C[C@](O)(CCC(=O)O)C(N)=O, C6H8N2O4

20
N#C[C@](O)(CCC(=O)O)C(N)=O C6H8N2O4
N 2.6019 0.2160 -1.1303
C 1.7695 0.0992 -0.3362
C 0.6404 -0.0714 0.6106
O 0.3419 -1.4344 0.7624
C -0.5540 0.7776 0.1394
C -0.8487 0.7848 -1.3555
C -1.3252 -0.5125 -1.9382
O -1.2233 -1.6079 -1.4304
O -1.8853 -0.3440 -3.1392
C 1.1072 0.4867 1.9783
N 1.2046 -0.4404 2.9441
O 1.3494 1.6684 2.1093
H -0.2116 -1.7001 0.0075
H -1.4205 0.4342 0.7062
H -0.3404 1.8022 0.4390
H 0.0403 1.0715 -1.9232
H -1.6016 1.5398 -1.5777
H -2.1240 -1.2213 -3.4658
H 0.9661 -1.3942 2.7456
H 1.5133 -0.1543 3.8540

Rotational constants (GHz): 1.742, 0.571, 0.546

### N#C[C@](O)(CCC(=O)O)c1ccco1, C9H9NO4

23
N#C[C@](O)(CCC(=O)O)c1ccco1 C9H9NO4
N 0.4503 0.2283 2.8615
C 0.4494 0.2715 1.7055
C 0.3590 0.3260 0.2179
O 0.4565 1.6517 -0.2222
C -0.9453 -0.3764 -0.2201
C -2.1969 -0.0976 0.6046
C -2.7588 1.2889 0.4955
O -2.1909 2.2596 0.0480
O -4.0046 1.3585 0.9766
C 1.5401 -0.3872 -0.3684
C 2.5344 0.0283 -1.1866
C 3.3714 -1.1177 -1.3922
C 2.8160 -2.1261 -0.6803
O 1.6891 -1.6988 -0.0444
H -0.4283 2.0478 -0.1620
H -1.0934 -0.1111 -1.2674
H -0.7626 -1.4491 -0.1739
H -2.9872 -0.7915 0.3211
H -2.0091 -0.2760 1.6664
H -4.2804 2.2820 0.9112
H 2.6486 1.0213 -1.5793
H 4.2646 -1.1770 -1.9877
H 3.0780 -3.1555 -0.5238

Rotational constants (GHz): 1.598, 0.385, 0.371

### N#C[C@](O)(CCCO)C(N)=O, C6H10N2O3

21
N#C[C@](O)(CCCO)C(N)=O C6H10N2O3
N -2.0253 1.8167 -0.1447
C -1.1618 1.1141 -0.4581
C -0.0784 0.1564 -0.7888
O -0.5986 -1.1487 -0.8588
C 1.0741 0.2841 0.2268
C 0.8504 -0.4270 1.5609
C -0.4212 -0.0735 2.3062
O -1.5270 -0.7500 1.6884
C 0.4684 0.5612 -2.1720
N 0.3466 -0.3895 -3.1141
O 0.9825 1.6484 -2.3304
H -1.0370 -1.3098 -0.0054
H 1.9606 -0.1400 -0.2461
H 1.2697 1.3455 0.3747
H 1.7015 -0.1946 2.2024
H 0.8619 -1.5085 1.4132
H -0.3487 -0.4069 3.3414
H -0.5938 1.0036 2.3008
H -2.2708 -0.1452 1.6449
H -0.1265 -1.2477 -2.9007
H 0.6735 -0.1888 -4.0406

Rotational constants (GHz): 1.811, 0.807, 0.752